# Interaction energies (calculated, isolated molecules, molecules kept rigid in the shapes that they have in contact, zero with the same shapes far apart, machine-learned potential, ±0.1 kcal/mol)

## C=C[C@@H]1CS1 and O (water), S···H

distance (Å): energy (kcal/mol)
- 2.05: -2.6
- 2.25: -5.1
- 2.45: -5.7
- 2.65: -5.4
- 2.85: -4.7
- 3.15: -3.6
- 3.45: -2.7
- 3.95: -1.6
- 4.45: -0.9
- 5.45: -0.4
- 6.45: -0.2
- 8.45: -0.1

## C[SiH2]NC(C)=O and COC=O (methyl formate), C···O

- 2.64: -2.7
- 2.84: -5.1
- 3.04: -5.7
- 3.24: -5.4
- 3.44: -4.7
- 3.74: -3.7
- 4.04: -2.9
- 4.54: -1.9
- 5.04: -1.2
- 6.04: -0.6
- 7.04: -0.3
- 9.04: -0.1

## CO[SiH2]N(C)C and O=c1cccc[nH]1 (2-pyridone), O···H

- 1.49: -2.9
- 1.69: -7.7
- 1.89: -8.7
- 2.09: -8.1
- 2.29: -7.0
- 2.59: -5.3
- 2.89: -3.9
- 3.39: -2.3
- 3.89: -1.5
- 4.89: -0.6
- 5.89: -0.3
- 7.89: -0.1

## CCO (ethanol) and O=S=O (sulfur dioxide), O···S

- 2.27: -2.7
- 2.47: -5.3
- 2.67: -5.9
- 2.87: -5.6
- 3.07: -5.0
- 3.37: -3.8
- 3.67: -2.8
- 4.17: -1.7
- 4.67: -1.1
- 5.67: -0.5
- 6.67: -0.2
- 8.67: -0.1